## Electron affinities of radicals, calculated (gas phase, 298.15 K, machine-learned potential, ±0.5 kcal/mol)

radical: anion | electron affinity (kcal/mol)
N#C[CH]C=CB(O)O: N#C[CH-]C=CB(O)O | 52.2
N#CCC=CB([O])O: N#CCC=CB([O-])O | 85.6